## Isomers, calculated (gas phase, 298.15 K)

### C7H6N2O2 (±0.02 eV)

isomer: ΔH relative to the lowest isomer listed (eV)
NC(=O)c1ccc(C=O)cn1: 0.000
NC(=O)c1ccc(C=O)nc1: 0.172
C=Cc1ccc([N+](=O)[O-])cn1: 3.709
C=Cc1cc([N+](=O)[O-])ccn1: 3.726
C=Cc1ccnc([N+](=O)[O-])c1: 3.778
C=Cc1ccc([N+](=O)[O-])nc1: 3.792

### C10H12S (±0.009 eV)

C/C(=C/c1cccs1)C1CC1: 0.000
C/C(=C\c1cccs1)C1CC1: 0.006

### C12H9N3O3 (±0.012 eV)

C=Cc1nnc(/C=C/c2cccc([N+](=O)[O-])c2)o1: 0.000
C=Cc1nnc(/C=C\c2cccc([N+](=O)[O-])c2)o1: 0.146

### C12H14O (±0.01 eV)

Cc1ccc([C@H]2C[C@@H]2/C=C\O)cc1: 0.000
Cc1ccc([C@H]2C[C@H]2/C=C\O)cc1: 0.077
Cc1ccc([C@H]2C[C@H]2/C=C/O)cc1: 0.104
Cc1ccc([C@H]2C[C@@H]2/C=C/O)cc1: 0.130

### C8H11NO (±0.02 eV)

CC(C)c1cnccc1O: 0.000
CCOc1ccccc1N: 0.190
CCc1ccc(CO)cn1: 0.212
N#C[C@@H]1CC[C@@H](C=O)CC1: 0.220
CCc1cncc(OC)c1: 0.588
N#CC[C@H]1CCC=C[C@@H]1O: 0.588
C=CC(=C)/C=C\NC(C)=O: 1.004
C/C(=C\CN)c1ccco1: 1.188
C=CCNC(=O)CC#CC: 1.806
CCc1cc(C2CC2)on1: 2.076
C#CCN(C=O)CCC=C: 2.458
C=CC[C@H]1C=C1NC(C)=O: 2.620

### C5H11ClO2S (±0.018 eV)

C[C@H](Cl)CCS(C)(=O)=O: 0.000
CC(C)(Cl)CS(C)(=O)=O: 0.012
CC(C)(CCl)S(C)(=O)=O: 0.043
C[C@H](CCl)CS(C)(=O)=O: 0.087
C[C@H](CCCl)S(C)(=O)=O: 0.090
CO[C@](O)(CCl)CSC: 0.245
COC(Cl)(CSC)OC: 0.690
COC(CCl)(OC)SC: 0.949

### C8H8O6S (±0.03 eV)

COC(=O)c1ccc(OS(=O)(=O)O)cc1: 0.000
CC(=O)Oc1ccc(OS(=O)(=O)O)cc1: 0.016
COC(=O)c1oc(C=O)cc1S(C)(=O)=O: 1.436

### C3H5FN2 (±0.007 eV)

N/N=C/C=C\F: 0.000
N/N=C/C=C/F: 0.027
N/N=C\C=C/F: 0.091
N/N=C\C=C\F: 0.097